# Bonds broken and formed (calculated, gas phase, 298.15 K, bond dissociation enthalpies in kJ/mol, from a machine-learned potential, ±2 kJ/mol)

COCNC(=S)NS + CCl -> CNC(=S)NS + COCCl
Broken: N-C in COCNC(=S)NS 350, C-Cl in CCl 350
Formed: N-C in CNC(=S)NS 347, C-Cl in COCCl 349
ΔH = 700 - 696 = 4 kJ/mol